## Reaction energies, calculated (isolated molecules, 298.15 K, machine-learned potential, ±0.7 kcal/mol)

reaction: heat of reaction (kcal/mol)
CC#CC1OC1C(C)C + [H][H] → CC=CC1OC1C(C)C: -40.3
CC#CC1OC1C(C)C + O → CC#CC(O)C(O)C(C)C: -20.6
CC#CC1OC1C(C)C + C → CC + CC#CC1OC1CC: 4.7
CC#CC1OC1C(C)C + C → C#CC1OC1C(C)C + CC: 7.5
CC#CC1OC1C(C)C + ClCl → CC#CC1OC1C(C)CCl + Cl: -28.6
CC#CC1OC1C(C)C + ClCl → CC#CC1OC1C(C)(C)Cl + Cl: -31.5
CC#CCc1cccc(C#CC)c1 + O[N+](=O)[O-] → CC#CCc1cc(C#CC)ccc1[N+](=O)[O-] + O: -29.1
CC#CCc1cccc(C#CC)c1 + C → C#CC + CC#Cc1cccc(CC)c1: 4.6
CC#CCc1cccc(C#CC)c1 + ClCl → CC#CCc1cccc(C#CCCl)c1 + Cl: -24.0
CC#CCc1cccc(C#CC)c1 + [H][H] → CC#CCc1cccc(C=CC)c1: -38.9
CC#CCc1cccc(C#CC)c1 + ClCl → CC#CCc1cc(Cl)cc(C#CC)c1 + Cl: -29.4
CC#CCc1cccc(C#CC)c1 + [H][H] → CC#Cc1cccc(CC=CC)c1: -39.7
CC#CCc1cccc(C#CC)c1 + ClCl → CC#Cc1cccc(CC#CCCl)c1 + Cl: -24.5
CC#CCc1cccc(C#CC)c1 + O[N+](=O)[O-] → CC#CCc1cc(C#CC)cc([N+](=O)[O-])c1 + O: -30.5
OCCc1ccc(CF)cc1 + C → CCO + Cc1ccc(CF)cc1: 3.7
OCCc1ccc(CF)cc1 + ClCl → OCCc1ccc(CF)cc1Cl + Cl: -29.6
OCCc1ccc(CF)cc1 + ClCl → OCC(Cl)c1ccc(CF)cc1 + Cl: -30.2
OCCc1ccc(CF)cc1 → C=Cc1ccc(CF)cc1 + O: 7.4
OCCc1ccc(CF)cc1 → O=CCc1ccc(CF)cc1 + [H][H]: 18.4
OCCc1ccc(CF)cc1 + O[N+](=O)[O-] → O=[N+]([O-])c1cc(CCO)ccc1CF + O: -29.3
OCCc1ccc(CF)cc1 + ClCl → OCCc1ccc(CF)c(Cl)c1 + Cl: -30.1
OCCc1ccc(CF)cc1 + ClCl → OC(Cl)Cc1ccc(CF)cc1 + Cl: -34.3
CCC1CCCC(Cc2ccccc2)N1 + C → CC + CC1CCCC(Cc2ccccc2)N1: 2.1
CCC1CCCC(Cc2ccccc2)N1 + ClCl → CCC1CCCC(Cc2ccc(Cl)cc2)N1 + Cl: -27.9
CCC1CCCC(Cc2ccccc2)N1 + ClCl → CCC1CCCC(Cc2cccc(Cl)c2)N1 + Cl: -29.6
CCC1CCCC(Cc2ccccc2)N1 + O[N+](=O)[O-] → CCC1CCCC(Cc2ccccc2[N+](=O)[O-])N1 + O: -28.6
CCC1CCCC(Cc2ccccc2)N1 + ClCl → CCC1CCC(Cl)C(Cc2ccccc2)N1 + Cl: -31.6
CCC1CCCC(Cc2ccccc2)N1 + O[N+](=O)[O-] → CCC1CCCC(Cc2cccc([N+](=O)[O-])c2)N1 + O: -30.7
CCC1CCCC(Cc2ccccc2)N1 + ClCl → CC(Cl)C1CCCC(Cc2ccccc2)N1 + Cl: -30.6